Calculated proton affinities (gas phase, 298.15 K, ±0.5 kcal/mol)

CC(C)C1CCCC1=O

ion formed: atom; proton affinity (kcal/mol)
- CC(C)C1CCCC1=[OH+]: O; 201.7

CC1CCC(O)C1=O

- CC1CCC(O)C1=[OH+]: O; 199.7
- CC1CCC([OH2+])C1=O: O; 190.2

CC1CCCC1=O

- CC1CCCC1=[OH+]: O; 199.4

CCC1CCC(c2ccc(C#N)cc2)C1=O

- CCC1CCC(c2ccc(C#N)cc2)C1=[OH+]: O; 199.3
- CCC1CCC(c2ccc(C#[NH+])cc2)C1=O: N; 199.2

CCC1CCCC1=O

- CCC1CCCC1=[OH+]: O; 200.2

CN(C)C1CCC(C=O)C1=O

- C[NH+](C)C1CCC(C=O)C1=O: N; 229.9